## Enthalpies of isomers of C11H16N2O2S, computed (isolated molecules, 298.15 K, from a machine-learned potential, ±0.3 kcal/mol)

| isomer | relative enthalpy (kcal/mol) |
| --- | --- |
| C[S@@](=O)CNC(=O)[C@H](N)Cc1ccccc1 | 0.0 |
| C[S@@](=O)CNC(=O)[C@@H](N)Cc1ccccc1 | 0.5 |